Distorted molecules, calculated forces (eV/Å, ±0.009) and positions (Å). Atoms in the order of the SMILES, hydrogens last

# C=CC[C@H](C#CC)OC(C)=O

Energy above the relaxed shape: 1.46 eV

atom  Fx (eV/Å)  Fy (eV/Å)  Fz (eV/Å)  x (Å)  y (Å)  z (Å)
C1    3.86       4.45       0.81       1.16   -2.48  1.80
C2    0.04       -0.52      -0.78      0.52   -2.25  0.68
C3    -1.95      -0.93      -2.67      0.92   -1.22  -0.33
C4    0.80       -2.93      0.25       -0.28  -0.17  -0.57
C5    1.17       2.70       -2.82      0.07   0.76   -1.58
C6    -0.47      -1.29      1.06       0.46   1.59   -2.41
C7    0.41       -0.66      3.69       0.85   2.58   -3.45
O8    -0.62      -0.26      0.73       -0.49  0.52   0.63
C9    -0.04      -0.05      -1.49      -1.55  0.07   1.37
C10   -1.09      1.22       4.59       -1.62  0.80   2.59
O11   0.21       -0.39      -0.15      -2.37  -0.72  0.98
H12   -2.26      -2.37      -0.46      2.06   -1.68  2.05
H13   -0.48      -1.38      0.99       0.87   -3.10  2.58
H14   -0.85      0.03       -0.65      -0.26  -2.95  0.49
H15   0.79       0.68       0.32       1.82   -0.73  -0.04
H16   -0.25      0.84       2.07       1.09   -1.71  -1.39
H17   0.60       0.90       0.24       -1.16  -0.81  -0.84
H18   1.60       0.02       0.12       1.85   2.47   -3.77
H19   0.20       0.80       0.23       0.63   3.56   -3.08
H20   -2.61      -0.63      -3.42      0.32   2.44   -4.27
H21   -1.20      0.27       -1.38      -0.71  0.66   3.29
H22   1.80       0.51       -1.47      -2.55  0.48   3.24
H23   0.33       -1.01      0.18       -1.74  1.90   2.38

# CC(C)(C)C[C@H](Cl)N=O

Energy above the relaxed shape: 1.02 eV

atom  Fx (eV/Å)  Fy (eV/Å)  Fz (eV/Å)  x (Å)  y (Å)  z (Å)
C1    2.17       -0.59      -0.80      0.72   0.71   -1.25
C2    -2.11      -0.77      -0.48      0.34   0.47   0.22
C3    0.11       1.92       1.64       -0.97  1.26   0.41
C4    2.65       1.16       -5.72      1.38   0.98   1.20
C5    3.58       0.72       -3.25      0.03   -1.04  0.60
C6    0.23       0.43       1.11       -1.02  -1.77  -0.19
Cl7   -0.24      -0.25      -0.21      -1.31  -3.31  0.63
N8    -0.28      0.06       0.88       -0.56  -2.10  -1.58
O9    -0.22      -0.01      -1.37      -1.42  -1.76  -2.34
H10   -0.01      0.34       1.13       0.03   0.43   -2.08
H11   -0.67      0.30       0.33       1.65   0.13   -1.51
H12   -0.51      -0.38      0.07       1.04   1.76   -1.38
H13   0.28       0.05       -1.00      -1.32  1.17   1.48
H14   -1.06      -2.17      -0.20      -0.67  2.41   0.31
H15   0.86       0.55       0.16       -1.82  0.94   -0.23
H16   -1.19      -0.36      4.17       1.10   0.93   2.15
H17   -0.38      -0.79      0.54       1.61   2.05   0.91
H18   -0.92      0.08       0.48       2.37   0.49   1.00
H19   -0.90      -0.28      2.31       -0.12  -1.04  1.62
H20   -1.80      0.47       0.13       1.06   -1.57  0.46
H21   0.41       -0.48      0.09       -1.97  -1.21  -0.29